**Conformers, computed (gas phase, atoms numbered as in the SMILES, hydrogens last, from a machine-learned potential, ±0.4 kJ/mol)**

N[C@H]1C=CCC[C@H]1N

conformer: shape, ΔE (kJ/mol)
1: H9-N1-C2-C3 -165°; C6-C7-N8-H19 -52°, 0.0
2: H9-N1-C2-C3 -35°; C6-C7-N8-H19 -167°, 0.8
3: H9-N1-C2-C3 177°; C6-C7-N8-H19 179°, 3.5

CN(C)C[C@H](O)CCl

1: C1-N2-C4-C5 163°; N2-C4-C5-O6 -48°; C4-C5-O6-H18 28°; C4-C5-C7-Cl8 -67°; hydrogen bond O6-H···N2 2.09 Å, 0.0
2: C1-N2-C4-C5 161°; N2-C4-C5-O6 -48°; C4-C5-O6-H18 29°; C4-C5-C7-Cl8 56°; hydrogen bond O6-H···N2 2.12 Å, 4.0
3: C1-N2-C4-C5 103°; N2-C4-C5-O6 52°; C4-C5-O6-H18 -42°; C4-C5-C7-Cl8 -62°; hydrogen bond O6-H···N2 2.18 Å, 5.8
4: C1-N2-C4-C5 70°; N2-C4-C5-O6 177°; C4-C5-O6-H18 -177°; C4-C5-C7-Cl8 179°, 6.2
5: C1-N2-C4-C5 163°; N2-C4-C5-O6 -49°; C4-C5-O6-H18 32°; C4-C5-C7-Cl8 -171°; hydrogen bond O6-H···N2 2.12 Å, 6.4

O=C(NCCl)NCC(F)(F)F

1: O1-C2-N3-C4 -15°; C2-N3-C4-Cl5 -83°; O1-C2-N6-C7 -10°; C2-N6-C7-C8 -98°; N6-C7-C8-F9 61°, 0.0
2: O1-C2-N3-C4 -176°; C2-N3-C4-Cl5 -74°; O1-C2-N6-C7 -2°; C2-N6-C7-C8 125°; N6-C7-C8-F9 178°, 1.1
3: O1-C2-N3-C4 177°; C2-N3-C4-Cl5 72°; O1-C2-N6-C7 7°; C2-N6-C7-C8 97°; N6-C7-C8-F9 -61°, 2.3
4: O1-C2-N3-C4 -10°; C2-N3-C4-Cl5 -82°; O1-C2-N6-C7 -158°; C2-N6-C7-C8 -102°; N6-C7-C8-F9 -179°, 7.9

C=CC/C=C/[C@H](OC=C)c1ccc(Cl)cc1

1: C1-C2-C3-C4 -116°; C2-C3-C4-C5 -117°; C4-C5-C6-O7 129°; C5-C6-O7-C8 161°; C6-O7-C8-C9 4°, 0.0
2: C1-C2-C3-C4 -118°; C2-C3-C4-C5 -118°; C4-C5-C6-O7 -123°; C5-C6-O7-C8 165°; C6-O7-C8-C9 3°, 0.5
3: C1-C2-C3-C4 -117°; C2-C3-C4-C5 -114°; C4-C5-C6-O7 2°; C5-C6-O7-C8 166°; C6-O7-C8-C9 2°, 1.7
4: C1-C2-C3-C4 -117°; C2-C3-C4-C5 -114°; C4-C5-C6-O7 -127°; C5-C6-O7-C8 78°; C6-O7-C8-C9 0°, 2.7
5: C1-C2-C3-C4 119°; C2-C3-C4-C5 -120°; C4-C5-C6-O7 -121°; C5-C6-O7-C8 165°; C6-O7-C8-C9 4°, 2.8

CCC#CCC(=O)OC

1: C4-C5-C6-O7 0°; C5-C6-O8-C9 179°, 0.0
2: C4-C5-C6-O7 0°; C5-C6-O8-C9 180°, 0.2
3: C4-C5-C6-O7 0°; C5-C6-O8-C9 -180°, 0.6
4: C4-C5-C6-O7 -121°; C5-C6-O8-C9 -180°, 1.1
5: C4-C5-C6-O7 -122°; C5-C6-O8-C9 -180°, 1.2

CO[C@](O)(C[Si](C)(C)C)N(C)C

1: C1-O2-C3-O4 -55°; O2-C3-O4-H16 83°; O2-C3-C5-Si6 47°; C3-C5-Si6-C7 -82°; O2-C3-N10-C11 176°, 0.0
2: C1-O2-C3-O4 -60°; O2-C3-O4-H16 -68°; O2-C3-C5-Si6 46°; C3-C5-Si6-C7 161°; O2-C3-N10-C11 59°, 2.3
3: C1-O2-C3-O4 -175°; O2-C3-O4-H16 39°; O2-C3-C5-Si6 48°; C3-C5-Si6-C7 59°; O2-C3-N10-C11 175°, 7.5
4: C1-O2-C3-O4 61°; O2-C3-O4-H16 -178°; O2-C3-C5-Si6 -170°; C3-C5-Si6-C7 -163°; O2-C3-N10-C11 61°, 9.0
5: C1-O2-C3-O4 -50°; O2-C3-O4-H16 85°; O2-C3-C5-Si6 -52°; C3-C5-Si6-C7 153°; O2-C3-N10-C11 43°, 14.9